Calculated torsional profiles (gas phase, the rest relaxed at each angle, atoms numbered as in the SMILES, hydrogens last, ±0.4 kJ/mol)

CC#CCCBr

C3-C4-C5-Br6 angle (degrees): energy (kJ/mol)
- -150: 8.1
- -120: 17.4
- -90: 9.3
- -60: 4.1
- -30: 16.9
- 0: 28.0
- 30: 16.9
- 60: 4.1
- 90: 9.3
- 120: 17.4
- 150: 8.1
- 180: 0.0

CC[C@@H](C)[Si](C)(C)C

C1-C2-C3-C4 angle (degrees): energy (kJ/mol)
- -150: 14.7
- -120: 24.3
- -90: 8.9
- -60: 3.1
- -30: 10.6
- 0: 19.0
- 30: 7.6
- 60: 0.0
- 90: 3.7
- 120: 8.3
- 150: 4.3
- 180: 2.5